Calculated bond dissociation enthalpies (gas phase, 298.15 K, some bonds left out, ±0.5 kcal/mol):

**ONc1csnn1**

| bond | radicals formed | bond dissociation enthalpy (kcal/mol) |
| --- | --- | --- |
| C-H | ONc1[c]snn1 + hydrogen atom, [H] | 115.0 |
| C-N | [NH]O + [c]1csnn1 | 88.5 |
| N-H | O[N]c1csnn1 + hydrogen atom, [H] | 77.2 |
| O-H | [O]Nc1csnn1 + hydrogen atom, [H] | 73.7 |
| N-O | hydroxyl radical, [OH] + [NH]c1csnn1 | 49.8 |

**ONc1n[nH]nc1Br**

| bond | radicals formed | bond dissociation enthalpy (kcal/mol) |
| --- | --- | --- |
| N-H | ONC1=N[N]N=C1Br + hydrogen atom, [H] | 93.5 |
| C-N | [NH]O + Brc1[c]n[nH]n1 | 91.8 |
| C-Br | ONc1[c]n[nH]n1 + bromine atom, [Br] | 86.4 |
| N-H | O[N]c1n[nH]nc1Br + hydrogen atom, [H] | 78.1 |
| O-H | [O]Nc1n[nH]nc1Br + hydrogen atom, [H] | 76.5 |
| N-O | hydroxyl radical, [OH] + [NH]c1n[nH]nc1Br | 50.0 |

**ONc1nc(O)no1**

| bond | radicals formed | bond dissociation enthalpy (kcal/mol) |
| --- | --- | --- |
| C-O | ONc1n[c]no1 + hydroxyl radical, [OH] | 120.2 |
| C-N | [NH]O + Oc1n[c]on1 | 93.8 |
| O-H | [O]c1noc(NO)n1 + hydrogen atom, [H] | 91.5 |
| N-H | O[N]c1nc(O)no1 + hydrogen atom, [H] | 80.5 |
| O-H | [O]Nc1nc(O)no1 + hydrogen atom, [H] | 78.4 |
| N-O | hydroxyl radical, [OH] + [NH]c1nc(O)no1 | 50.6 |

**ONc1ncc(Br)[nH]1**

| bond | radicals formed | bond dissociation enthalpy (kcal/mol) |
| --- | --- | --- |
| C-H | ONc1n[c]c(Br)[nH]1 + hydrogen atom, [H] | 119.2 |
| C-N | [NH]O + Brc1cn[c][nH]1 | 90.3 |
| C-Br | ONc1nc[c][nH]1 + bromine atom, [Br] | 86.7 |
| N-H | ONC1=NC=C(Br)[N]1 + hydrogen atom, [H] | 80.0 |
| N-H | O[N]c1ncc(Br)[nH]1 + hydrogen atom, [H] | 73.7 |
| O-H | [O]Nc1ncc(Br)[nH]1 + hydrogen atom, [H] | 72.0 |
| N-O | hydroxyl radical, [OH] + [NH]c1ncc(Br)[nH]1 | 42.7 |

**ONc1ncc2[nH]nnc2n1**

| bond | radicals formed | bond dissociation enthalpy (kcal/mol) |
| --- | --- | --- |
| C-H | ONc1n[c]c2[nH]nnc2n1 + hydrogen atom, [H] | 106.3 |
| N-H | ONc1ncc2c(n1)N=N[N]2 + hydrogen atom, [H] | 96.3 |
| C-N | [NH]O + [c]1ncc2[nH]nnc2n1 | 89.0 |
| N-H | O[N]c1ncc2[nH]nnc2n1 + hydrogen atom, [H] | 80.0 |
| O-H | [O]Nc1ncc2[nH]nnc2n1 + hydrogen atom, [H] | 77.2 |
| N-O | hydroxyl radical, [OH] + [NH]c1ncc2[nH]nnc2n1 | 59.0 |

**ONc1ncccc1OCCNc1cccc2ccccc12**

| bond | radicals formed | bond dissociation enthalpy (kcal/mol) |
| --- | --- | --- |
| C-H | ONc1nc[c]cc1OCCNc1cccc2ccccc12 + hydrogen atom, [H] | 114.5 |
| C-H | ONc1ncccc1OCCNc1cc[c]c2ccccc12 + hydrogen atom, [H] | 113.9 |
| C-H | ONc1ncc[c]c1OCCNc1cccc2ccccc12 + hydrogen atom, [H] | 113.1 |
| C-H | ONc1ncccc1OCCNc1cccc2[c]cccc12 + hydrogen atom, [H] | 113.0 |
| C-H | ONc1ncccc1OCCNc1cccc2cc[c]cc12 + hydrogen atom, [H] | 112.9 |
| C-H | ONc1ncccc1OCCNc1cccc2c[c]ccc12 + hydrogen atom, [H] | 112.8 |
| C-H | ONc1ncccc1OCCNc1[c]ccc2ccccc12 + hydrogen atom, [H] | 112.5 |
| C-H | ONc1ncccc1OCCNc1c[c]cc2ccccc12 + hydrogen atom, [H] | 112.4 |
| C-H | ONc1ncccc1OCCNc1cccc2ccc[c]c12 + hydrogen atom, [H] | 111.3 |
| C-H | ONc1n[c]ccc1OCCNc1cccc2ccccc12 + hydrogen atom, [H] | 110.3 |
| C-O | ONc1[c]cccn1 + [O]CCNc1cccc2ccccc12 | 102.9 |
| C-N | [NH]CCOc1cccnc1NO + [c]1cccc2ccccc12 | 100.9 |
| C-H | ONc1ncccc1O[CH]CNc1cccc2ccccc12 + hydrogen atom, [H] | 98.3 |
| N-H | ONc1ncccc1OCC[N]c1cccc2ccccc12 + hydrogen atom, [H] | 86.3 |
| C-N | [NH]O + [c]1ncccc1OCCNc1cccc2ccccc12 | 83.7 |
| C-C | [CH2]Oc1cccnc1NO + [CH2]Nc1cccc2ccccc12 | 81.5 |
| O-H | [O]Nc1ncccc1OCCNc1cccc2ccccc12 + hydrogen atom, [H] | 77.9 |
| N-H | O[N]c1ncccc1OCCNc1cccc2ccccc12 + hydrogen atom, [H] | 76.4 |
| C-N | [CH2]COc1cccnc1NO + [NH]c1cccc2ccccc12 | 71.1 |
| C-O | [O]c1cccnc1NO + [CH2]CNc1cccc2ccccc12 | 59.4 |
| N-O | hydroxyl radical, [OH] + [NH]c1ncccc1OCCNc1cccc2ccccc12 | 51.8 |

**ONc1ncon1**

| bond | radicals formed | bond dissociation enthalpy (kcal/mol) |
| --- | --- | --- |
| C-H | ONc1n[c]on1 + hydrogen atom, [H] | 118.8 |
| C-N | [NH]O + [c]1ncon1 | 91.8 |
| N-H | O[N]c1ncon1 + hydrogen atom, [H] | 80.6 |
| O-H | [O]Nc1ncon1 + hydrogen atom, [H] | 77.6 |
| N-O | hydroxyl radical, [OH] + [NH]c1ncon1 | 54.1 |